Computed conformers (isolated molecules, atoms numbered as in the SMILES, hydrogens last, ±0.004 eV):

**CC(C)c1cc(C=O)no1**

conformer  shape                               energy above the lowest (eV)
1          C1-C2-C4-C5 118°; C5-C6-C7-O8 0°    0.000
2          C1-C2-C4-C5 62°; C5-C6-C7-O8 0°     0.029
3          C1-C2-C4-C5 118°; C5-C6-C7-O8 180°  0.199
4          C1-C2-C4-C5 62°; C5-C6-C7-O8 -179°  0.228

**OC(O)(Cl)COc1ccccc1**

conformer  shape                                                                                      energy above the lowest (eV)
1          H13-O1-C2-O3 -53°; O1-C2-O3-H14 -172°; O1-C2-C5-O6 173°; C2-C5-O6-C7 180°; C5-O6-C7-C8 2°  0.000
2          H13-O1-C2-O3 -47°; O1-C2-O3-H14 -78°; O1-C2-C5-O6 73°; C2-C5-O6-C7 177°; C5-O6-C7-C8 1°    0.053
3          H13-O1-C2-O3 -45°; O1-C2-O3-H14 -79°; O1-C2-C5-O6 74°; C2-C5-O6-C7 -106°; C5-O6-C7-C8 23°  0.070

**O=C[C@@H](/C=C/C1CCC1)c1ccc([N+](=O)[O-])cc1**

conformer  shape                                                                                             energy above the lowest (eV)
1          O1-C2-C3-C4 -1°; C2-C3-C4-C5 139°; C4-C5-C6-C7 130°; C2-C3-C10-C11 -55°; C12-C13-N14-O15 -1°      0.000
2          O1-C2-C3-C4 -114°; C2-C3-C4-C5 -106°; C4-C5-C6-C7 128°; C2-C3-C10-C11 122°; C12-C13-N14-O15 178°  0.005
3          O1-C2-C3-C4 129°; C2-C3-C4-C5 -122°; C4-C5-C6-C7 125°; C2-C3-C10-C11 52°; C12-C13-N14-O15 0°      0.009
4          O1-C2-C3-C4 119°; C2-C3-C4-C5 -115°; C4-C5-C6-C7 -130°; C2-C3-C10-C11 107°; C12-C13-N14-O15 0°    0.030
5          O1-C2-C3-C4 -1°; C2-C3-C4-C5 135°; C4-C5-C6-C7 -53°; C2-C3-C10-C11 -54°; C12-C13-N14-O15 0°       0.087

**O=C[C@@H](/C=C\C1CCC1)c1ccc([N+](=O)[O-])cc1**

conformer  shape                                                                                            energy above the lowest (eV)
1          O1-C2-C3-C4 -4°; C2-C3-C4-C5 -178°; C4-C5-C6-C7 151°; C2-C3-C10-C11 103°; C12-C13-N14-O15 -179°  0.000
2          O1-C2-C3-C4 -9°; C2-C3-C4-C5 -150°; C4-C5-C6-C7 139°; C2-C3-C10-C11 -54°; C12-C13-N14-O15 -178°  0.030
3          O1-C2-C3-C4 -8°; C2-C3-C4-C5 -147°; C4-C5-C6-C7 135°; C2-C3-C10-C11 128°; C12-C13-N14-O15 -179°  0.031
4          O1-C2-C3-C4 -114°; C2-C3-C4-C5 -88°; C4-C5-C6-C7 -139°; C2-C3-C10-C11 124°; C12-C13-N14-O15 0°   0.033
5          O1-C2-C3-C4 113°; C2-C3-C4-C5 -86°; C4-C5-C6-C7 116°; C2-C3-C10-C11 -146°; C12-C13-N14-O15 180°  0.043

**NS(=O)(=O)c1cc2c(C(F)(F)F)cccc2cn1**

conformer  shape                                                   energy above the lowest (eV)
1          H19-N1-S2-O3 -44°; N1-S2-C5-C6 -133°; C7-C8-C9-F10 60°  0.000
2          H19-N1-S2-O3 123°; N1-S2-C5-C6 123°; C7-C8-C9-F10 60°   0.044
3          H19-N1-S2-O3 -131°; N1-S2-C5-C6 -1°; C7-C8-C9-F10 180°  0.129

**OB(O)O[C@@H](C1CCCC1)[C@H]1CC[C@@H]2CCOC[C@@H]21**

conformer  shape                                                                                                                             energy above the lowest (eV)
1          H20-O1-B2-O3 0°; O1-B2-O3-H21 180°; O1-B2-O4-C5 -1°; B2-O4-C5-C6 118°; O4-C5-C6-C7 -59°; C13 on C14 axial; C11 on C19 equatorial  0.000
2          H20-O1-B2-O3 0°; O1-B2-O3-H21 -180°; O1-B2-O4-C5 1°; B2-O4-C5-C6 117°; O4-C5-C6-C7 46°; C13 on C14 axial; C11 on C19 equatorial   0.091
3          H20-O1-B2-O3 1°; O1-B2-O3-H21 1°; O1-B2-O4-C5 180°; B2-O4-C5-C6 125°; O4-C5-C6-C7 55°                                             0.347